Computed conformers (gas phase, atoms numbered as in the SMILES, hydrogens last, ±0.1 kcal/mol)

C=CO[C@@H](/C=C/N(C)C)CCO

conformer	shape	ΔE (kcal/mol)
1	C1-C2-O3-C4 -173°; C2-O3-C4-C5 67°; O3-C4-C5-C6 -120°; C5-C6-N7-C8 -9°; O3-C4-C10-C11 56°	0.00
2	C1-C2-O3-C4 2°; C2-O3-C4-C5 77°; O3-C4-C5-C6 -126°; C5-C6-N7-C8 -149°; O3-C4-C10-C11 176°	0.60
3	C1-C2-O3-C4 -7°; C2-O3-C4-C5 79°; O3-C4-C5-C6 14°; C5-C6-N7-C8 8°; O3-C4-C10-C11 59°	0.72
4	C1-C2-O3-C4 -172°; C2-O3-C4-C5 66°; O3-C4-C5-C6 -123°; C5-C6-N7-C8 -9°; O3-C4-C10-C11 -62°	0.80
5	C1-C2-O3-C4 0°; C2-O3-C4-C5 77°; O3-C4-C5-C6 -134°; C5-C6-N7-C8 -10°; O3-C4-C10-C11 174°	1.10

C=CO[C@@H](/C=C\N(C)C)CCO

conformer	shape	ΔE (kcal/mol)
1	C1-C2-O3-C4 -2°; C2-O3-C4-C5 77°; O3-C4-C5-C6 -151°; C5-C6-N7-C8 152°; O3-C4-C10-C11 69°	0.00
2	C1-C2-O3-C4 168°; C2-O3-C4-C5 68°; O3-C4-C5-C6 -138°; C5-C6-N7-C8 8°; O3-C4-C10-C11 57°	0.67
3	C1-C2-O3-C4 -3°; C2-O3-C4-C5 76°; O3-C4-C5-C6 -121°; C5-C6-N7-C8 -31°; O3-C4-C10-C11 54°	0.81
4	C1-C2-O3-C4 -3°; C2-O3-C4-C5 75°; O3-C4-C5-C6 -122°; C5-C6-N7-C8 -29°; O3-C4-C10-C11 59°	2.04
5	C1-C2-O3-C4 162°; C2-O3-C4-C5 163°; O3-C4-C5-C6 -157°; C5-C6-N7-C8 53°; O3-C4-C10-C11 162°	2.84